**Electron affinities of radicals (computed, gas phase, 298.15 K, from a machine-learned potential, ±0.5 kcal/mol)**

radical,anion,electron affinity (kcal/mol)
CC(C[S])C(C)(C)C,CC(C[S-])C(C)(C)C,47.6
CC(C[S])N(C)C,CC(C[S-])N(C)C,48.0
CC(C[S])C(F)(F)F,CC(C[S-])C(F)(F)F,55.6
C[C](CS(C)(=O)=O)S(C)(=O)=O,C[C-](CS(C)(=O)=O)S(C)(=O)=O,57.9
[CH2]S(=O)(=O)OC(C)CS,[CH2-]S(=O)(=O)OC(C)CS,60.5
CC(C[S])OS(C)(=O)=O,CC(C[S-])OS(C)(=O)=O,61.5
[CH2]S(=O)(=O)C(C)CS(C)(=O)=O,[CH2-]S(=O)(=O)C(C)CS(C)(=O)=O,64.3
[CH2]S(=O)(=O)CC(C)S(C)(=O)=O,[CH2-]S(=O)(=O)CC(C)S(C)(=O)=O,64.3
CC([CH]S(C)(=O)=O)S(C)(=O)=O,CC([CH-]S(C)(=O)=O)S(C)(=O)=O,64.4